Bonds broken and formed (computed, isolated molecules, 298.15 K, bond dissociation enthalpies in kJ/mol, machine-learned potential, ±2 kJ/mol):

COC(CO)(CC(N)=O)OC + hydrogen fluoride, F -> fluoromethane, CF + COC(O)(CO)CC(N)=O: ΔH 0.2 kJ/mol
  broken: C-O in COC(CO)(CC(N)=O)OC 339.5, F-H in hydrogen fluoride, F 570.3
  formed: C-F in fluoromethane, CF 461.5, O-H in COC(O)(CO)CC(N)=O 448.1